**Car of single atoms of C and N, C13N12, calculated**

Start (Å):
C (-3.30, -0.05, 0.06); N (-1.97, 0.03, -0.02); C (-0.59, -0.04, 0.01); N (0.78, -0.01, 0.02); C (2.31, -0.01, -0.02); N (3.66, 0.11, 0.01); C (4.83, 0.33, -0.04); N (4.78, 1.77, -0.11); C (3.61, 1.88, -0.04); N (2.31, 2.09, -0.07); C (1.61, 3.25, -0.05); N (0.68, 3.82, -0.01); C (-0.81, 3.69, -0.05); N (-2.17, 3.59, 0.11); C (-2.70, 2.18, 0.06); N (-3.86, 1.86, 0.07); C (-4.73, 1.46, 0.08); N (-1.45, -1.27, -0.01); C (-4.29, -1.46, -0.01); N (-3.50, -2.55, -0.03); C (-2.16, -2.60, 0.02); N (4.21, -1.43, -0.02); C (1.49, -1.40, -0.11); N (2.16, -2.60, -0.02); C (3.46, -2.62, 0.00)

Relaxed: C13N12
Energy released: 884 kcal/mol, ±2%

---

**Car of single atoms of Mg and O, Mg13O13**

Start (Å):
O (-6.87, -0.02, 0.05); Mg (-4.81, -0.00, -0.17); O (-2.93, -0.10, 0.02); Mg (-0.76, 0.01, 0.01); O (1.15, 0.04, 0.06); Mg (3.17, 0.01, 0.09); O (5.14, -0.05, 0.01); Mg (6.79, 0.32, -0.01); O (6.79, 2.44, 0.07); Mg (5.04, 2.66, 0.08); O (3.27, 2.95, -0.04); Mg (2.42, 4.71, 0.03); O (0.77, 5.43, -0.07); Mg (-1.14, 5.52, -0.06); O (-2.92, 5.21, -0.06); Mg (-3.87, 3.26, -0.08); O (-5.50, 2.79, 0.05); Mg (-6.81, 2.01, -0.00); O (-2.16, -2.05, -0.02); Mg (-5.89, -2.04, -0.15); O (-5.04, -3.68, 0.06); Mg (-3.18, -3.75, -0.01); O (6.04, -2.02, -0.05); Mg (2.21, -2.09, -0.11); O (3.06, -3.69, -0.05); Mg (5.07, -3.72, -0.00)

Relaxed: Mg13O13
Energy released: 754 kcal/mol, ±2%

Relaxed positions (Å):
O -1.18 -1.38 -2.48
Mg -1.16 -0.42 -0.72
O -2.16 0.14 0.85
Mg -1.31 1.15 2.38
O 0.62 1.74 2.21
Mg 1.63 1.12 0.58
O 0.77 0.06 -0.84
Mg 0.96 -0.89 -2.63
O 0.49 0.73 -3.58
Mg 0.52 1.72 -1.90
O 1.73 2.65 -0.72
Mg 1.82 4.32 -0.01
O 0.91 5.00 1.37
Mg -0.12 3.56 1.92
O -1.87 2.85 1.61
Mg -2.32 1.92 0.04
O -1.57 1.46 -1.67
Mg -1.33 0.37 -3.27
O -0.76 -0.54 3.24
Mg -0.44 -2.88 -1.53
O -0.64 -2.25 0.27
Mg -1.47 -1.45 1.76
O 1.40 -2.53 -1.72
Mg 1.04 -0.04 2.92
O 2.10 -0.60 1.49
Mg 1.36 -1.65 0.06

---

**Ladder of single atoms of S and Zn, Zn8S9**

Start (Å):
S (0.04, 0.00, 0.05); Zn (-0.00, 2.00, -0.01); S (-0.04, 4.18, 0.02); Zn (-0.06, 6.35, 0.06); S (-0.02, 8.44, 0.00); Zn (-0.02, 10.56, -0.06); S (0.05, 12.73, -0.08); Zn (4.54, -0.06, -0.08); S (4.40, 2.12, -0.10); Zn (4.38, 4.15, 0.15); S (4.37, 6.27, 0.02); Zn (4.41, 8.48, 0.07); S (4.45, 10.45, -0.04); Zn (4.46, 12.67, -0.14); S (2.31, 2.31, 0.03); Zn (2.29, 6.58, -0.01); S (2.27, 10.78, 0.03)

Relaxed: Zn8S9
Energy released: 1284 kJ/mol, ±2%

---

**Pair of linked rings of single atoms of O, O24**

Start (Å):
O 2.73 0.09 -0.04
O 2.21 1.40 -0.05
O 1.24 2.13 0.03
O -0.12 2.57 0.19
O -1.41 2.40 0.03
O -2.23 1.31 0.13
O -2.50 -0.10 0.02
O -2.28 -1.29 -0.06
O -1.30 -2.39 -0.07
O 0.03 -2.61 0.07
O 1.40 -2.17 0.05
O 2.24 -1.25 -0.13
O 5.26 0.02 0.04
O 4.88 0.03 1.36
O 3.98 -0.10 2.25
O 2.63 0.01 2.56
O 1.34 -0.02 2.40
O 0.41 -0.01 1.30
O 0.24 0.01 0.01
O 0.50 0.02 -1.23
O 1.39 0.02 -2.26
O 2.65 -0.08 -2.64
O 3.96 0.06 -2.23
O 5.04 0.10 -1.36

Relaxed: 4 O3 and 6 O2
Energy released: 45.6 eV, ±2%

Relaxed positions (Å):
O (3.54, 1.20, 0.31); O (2.44, 1.30, -0.33); O (1.53, 2.01, 0.20); O (-1.13, 3.42, 0.72); O (-2.18, 3.23, 1.41); O (-3.14, 2.62, 0.83); O (-4.24, -0.29, 1.08); O (-3.61, -1.31, 0.94); O (-1.03, -3.10, 0.97); O (-0.07, -2.62, 0.42); O (2.75, -1.88, -0.40); O (3.87, -2.00, -0.85); O (6.68, -0.81, -1.46); O (5.73, -0.72, 1.60); O (4.75, -1.11, 2.19); O (1.71, -0.46, 2.25); O (0.90, -0.05, 3.04); O (-0.95, 0.43, 0.62); O (-1.14, 0.47, -0.64); O (-0.22, 0.01, -1.37); O (2.22, -0.19, -3.10); O (2.67, -0.68, -4.11); O (5.18, 0.41, -2.44); O (6.03, 0.28, -1.50)

Heated to 2200 K, 1.5 ps at each temperature: 2 O3, 8 O2 (oxygen) and 2 O

---

**Star of single atoms of Ca and F, Ca10F10**

Start (Å):
Ca -0.71 5.95 0.04
F -1.44 3.64 -0.03
Ca -2.29 1.45 -0.07
F -2.90 -0.76 -0.08
Ca -3.53 -3.00 0.11
F -4.31 -5.21 -0.10
Ca -2.06 -4.66 0.07
F -0.25 -3.27 0.03
Ca 1.61 -1.89 0.04
F 3.50 -0.48 -0.05
Ca 5.38 0.89 0.00
F 7.33 2.20 0.04
Ca 3.42 2.43 0.04
F 1.17 2.59 -0.12
Ca -3.41 2.49 -0.07
F -5.84 2.48 0.04
Ca -5.52 0.89 -0.01
F 2.09 -4.60 -0.03
Ca 4.06 -5.93 0.01
F 3.52 -3.01 -0.08

Relaxed: Ca10F10
Energy released: 3785 kJ/mol, ±2%

Relaxed positions (Å):
Ca (-0.45, 4.72, -1.02); F (-1.48, 3.36, 0.36); Ca (-1.29, 1.37, 1.41); F (-1.06, -0.84, 1.22); Ca (-2.49, -2.07, -0.02); F (-2.10, -4.17, -0.11); Ca (-0.07, -4.43, -0.85); F (-0.55, -2.19, -1.11); Ca (0.98, -1.20, 0.22); F (2.34, -0.12, -1.28); Ca (4.40, -0.82, -0.76); F (4.89, -2.89, -0.81); Ca (2.32, 2.05, -0.74); F (0.78, 1.07, 0.61); Ca (-3.61, 3.91, 0.90); F (-5.22, 2.81, 0.01); Ca (-5.02, 0.70, 0.16); F (1.10, -3.41, 0.71); Ca (3.25, -3.95, 0.15); F (3.10, -1.71, 0.77)

---

**Wheel of single atoms of C and O, C13O14**

Start (Å):
O (3.90, -0.06, 0.09); C (3.59, 1.38, -0.06); O (2.91, 2.44, -0.04); C (1.91, 3.30, 0.03); O (0.78, 3.78, 0.01); C (-0.77, 3.82, -0.06); O (-1.83, 3.38, -0.08); C (-2.98, 2.44, 0.09); O (-3.56, 1.35, -0.02); C (-3.92, 0.01, -0.07); O (-3.51, -1.35, -0.03); C (-2.96, -2.42, -0.01); O (-1.90, -3.30, 0.14); C (-0.69, -3.71, 0.01); O (0.63, -3.77, -0.01); C (2.03, -3.38, -0.01); O (2.98, -2.53, -0.01); C (3.59, -1.21, 0.08); O (-2.54, 0.07, -0.08); C (-1.33, -0.03, 0.06); O (-0.09, -0.01, 0.05); C (1.24, 0.03, 0.07); O (2.69, 0.01, 0.10); C (-0.04, -2.58, -0.00); O (0.07, -1.23, -0.03); C (-0.03, 1.38, -0.05); O (-0.06, 2.59, -0.00)

Relaxed: 3 CO2, C2O, 7 CO and C
Energy released: 9627 kJ/mol, ±2%

Relaxed positions (Å):
O (5.69, -1.17, 0.48); C (4.41, 1.76, 0.63); O (2.60, 3.41, 1.10); C (2.35, 4.24, 0.33); O (2.11, 5.07, -0.44); C (-1.17, 5.23, -0.59); O (-1.37, 5.42, -1.68); C (-5.40, 5.18, -0.02); O (-4.52, 4.67, -0.52); C (-4.95, 1.40, -1.39); O (-4.75, -1.95, -0.90); C (-3.92, -2.73, -0.67); O (-3.09, -3.52, -0.46); C (-0.17, -5.36, -0.16); O (2.77, -4.29, 0.70); C (3.62, -4.98, 0.34); O (4.47, -5.68, -0.02); C (5.40, -2.26, 0.45); O (-3.84, 1.27, -1.28); C (-2.33, -0.57, 1.03); O (-1.76, 0.26, 1.54); C (1.69, -0.28, 1.22); O (2.39, -1.15, 1.41); C (-0.23, -4.14, 0.45); O (-0.25, -3.10, 0.96); C (-0.09, 1.35, -1.30); O (0.44, 2.32, -1.09)

Heated to 2200 K, 1.5 ps at each temperature: C3O, 3 CO2 (carbon dioxide) and 7 CO